A distorted molecule: calculated positions (Å) and forces (eV/Å, ±0.009); atoms in the order of the SMILES, hydrogens last

**C=C(C)C(=C)[C@H]1CO1**

Energy above the relaxed shape: 4.399 eV

atom x y z Fx Fy Fz
C1 0.692 -1.248 -1.365 1.072 2.174 2.119
C2 -0.325 -0.599 -0.807 -3.495 -1.085 1.719
C3 -1.815 -1.021 -1.219 3.354 6.372 -2.218
C4 -0.241 0.193 0.434 -3.875 1.161 0.781
C5 -1.444 0.835 1.062 15.059 0.637 4.427
C6 1.124 0.250 1.011 -3.002 -7.168 1.961
C7 1.972 1.250 0.906 -0.586 8.933 -4.303
O8 1.286 1.139 2.059 -0.215 1.109 3.406
H9 0.385 -1.708 -2.237 0.727 -1.541 -1.656
H10 1.679 -1.025 -0.886 -0.581 -0.793 -1.427
H11 -2.249 0.039 -1.538 0.350 -2.177 0.435
H12 -1.702 -1.571 -2.100 -0.528 -1.340 -0.975
H13 -2.369 -1.322 -0.433 -1.605 -1.627 2.303
H14 -1.080 1.417 2.160 -1.653 -1.738 -3.552
H15 -2.309 0.679 0.784 -8.335 -1.177 -2.770
H16 1.703 -0.689 1.406 -1.837 0.759 -1.505
H17 2.932 1.330 0.746 5.381 -0.992 0.482
H18 1.650 2.189 0.289 -0.232 -1.508 0.776